## Computed conformers (gas phase, atoms numbered as in the SMILES, hydrogens last, ±0.4 kJ/mol)

### CO/C(Cc1ccncc1)=N\C[SiH3]

conformer: shape | relative energy (kJ/mol)
1: C1-O2-C3-C4 -13°; O2-C3-C4-C5 -71°; C3-C4-C5-C6 -42°; C3-N11-C12-Si13 92° | 0.0
2: C1-O2-C3-C4 13°; O2-C3-C4-C5 73°; C3-C4-C5-C6 45°; C3-N11-C12-Si13 -90° | 0.1
3: C1-O2-C3-C4 8°; O2-C3-C4-C5 72°; C3-C4-C5-C6 -142°; C3-N11-C12-Si13 -90° | 0.1
4: C1-O2-C3-C4 15°; O2-C3-C4-C5 70°; C3-C4-C5-C6 -142°; C3-N11-C12-Si13 88° | 0.6

### COC/C(=N/CB(O)O)OC

1: C1-O2-C3-C4 -67°; O2-C3-C4-N5 117°; C4-N5-C6-B7 -173°; N5-C6-B7-O8 0°; C6-B7-O8-H19 0°; hydrogen bond O8-H···N5 2.12 Å | 0.0
2: C1-O2-C3-C4 -68°; O2-C3-C4-N5 116°; C4-N5-C6-B7 -171°; N5-C6-B7-O8 -1°; C6-B7-O8-H19 0°; hydrogen bond O8-H···N5 2.12 Å | 9.5
3: C1-O2-C3-C4 -177°; O2-C3-C4-N5 119°; C4-N5-C6-B7 79°; N5-C6-B7-O8 -53°; C6-B7-O8-H19 -2° | 10.0

### COC/C(=N\CB(O)O)OC

1: C1-O2-C3-C4 -72°; O2-C3-C4-N5 -57°; C4-N5-C6-B7 97°; N5-C6-B7-O8 10°; C6-B7-O8-H19 1° | 0.0
2: C1-O2-C3-C4 -74°; O2-C3-C4-N5 168°; C4-N5-C6-B7 174°; N5-C6-B7-O8 -179°; C6-B7-O8-H19 -180°; hydrogen bond O9-H···N5 2.09 Å | 3.9
3: C1-O2-C3-C4 -72°; O2-C3-C4-N5 -54°; C4-N5-C6-B7 95°; N5-C6-B7-O8 17°; C6-B7-O8-H19 0°; hydrogen bond O8-H···N5 2.29 Å | 6.9

### COC/C(=N/CC(=O)OC)OC

1: C1-O2-C3-C4 -66°; O2-C3-C4-N5 114°; C4-N5-C6-C7 78°; N5-C6-C7-O8 -7°; C6-C7-O9-C10 179° | 0.0
2: C1-O2-C3-C4 66°; O2-C3-C4-N5 -127°; C4-N5-C6-C7 68°; N5-C6-C7-O8 -8°; C6-C7-O9-C10 180° | 0.9
3: C1-O2-C3-C4 -69°; O2-C3-C4-N5 114°; C4-N5-C6-C7 67°; N5-C6-C7-O8 -164°; C6-C7-O9-C10 180° | 5.3
4: C1-O2-C3-C4 180°; O2-C3-C4-N5 -124°; C4-N5-C6-C7 70°; N5-C6-C7-O8 -9°; C6-C7-O9-C10 -180° | 6.1

### COC/C(=N\CC(=O)OC)OC

1: C1-O2-C3-C4 -70°; O2-C3-C4-N5 -55°; C4-N5-C6-C7 94°; N5-C6-C7-O8 -2°; C6-C7-O9-C10 179° | 0.0
2: C1-O2-C3-C4 -170°; O2-C3-C4-N5 27°; C4-N5-C6-C7 56°; N5-C6-C7-O8 5°; C6-C7-O9-C10 -178° | 1.1
3: C1-O2-C3-C4 65°; O2-C3-C4-N5 59°; C4-N5-C6-C7 81°; N5-C6-C7-O8 -27°; C6-C7-O9-C10 176° | 1.7
4: C1-O2-C3-C4 -71°; O2-C3-C4-N5 -55°; C4-N5-C6-C7 97°; N5-C6-C7-O8 179°; C6-C7-O9-C10 -179° | 5.7
5: C1-O2-C3-C4 -65°; O2-C3-C4-N5 -59°; C4-N5-C6-C7 -97°; N5-C6-C7-O8 -141°; C6-C7-O9-C10 178° | 7.3

### COC/C(=N/CC(F)(F)F)OC

1: C1-O2-C3-C4 -68°; O2-C3-C4-N5 115°; C4-N5-C6-C7 -179°; N5-C6-C7-F8 -180°; C3-C4-O11-C12 -11° | 0.0
2: C1-O2-C3-C4 -66°; O2-C3-C4-N5 118°; C4-N5-C6-C7 106°; N5-C6-C7-F8 61°; C3-C4-O11-C12 -16° | 2.6
3: C1-O2-C3-C4 -68°; O2-C3-C4-N5 118°; C4-N5-C6-C7 -105°; N5-C6-C7-F8 -59°; C3-C4-O11-C12 -17° | 4.3
4: C1-O2-C3-C4 -177°; O2-C3-C4-N5 120°; C4-N5-C6-C7 -174°; N5-C6-C7-F8 -180°; C3-C4-O11-C12 1° | 5.3